Bonds broken and formed (calculated, gas phase, 298.15 K, bond dissociation enthalpies in kcal/mol, from a machine-learned potential, ±0.5 kcal/mol)

C=CCC(O)CBr + water, O -> OC(O)CBr + propene, C=CC: ΔH 5.2 kcal/mol
  broken: C-C in C=CCC(O)CBr 69.3, O-H in water, O 118.6
  formed: C-O in OC(O)CBr 95.3, C-H in propene, C=CC 87.4